**Conformers, calculated (isolated molecules, atoms numbered as in the SMILES, hydrogens last, ±0.1 kcal/mol)**

**C=CCCNC(=O)Cc1ccco1**

{"conformer": "1", "shape": "C1-C2-C3-C4 -105°; C2-C3-C4-N5 64°; C3-C4-N5-C6 87°; C4-N5-C6-O7 11°; N5-C6-C8-C9 53°", "delta_e_kcal_per_mol": 0.00}
{"conformer": "2", "shape": "C1-C2-C3-C4 112°; C2-C3-C4-N5 -60°; C3-C4-N5-C6 -161°; C4-N5-C6-O7 4°; N5-C6-C8-C9 17°", "delta_e_kcal_per_mol": 0.66}
{"conformer": "3", "shape": "C1-C2-C3-C4 114°; C2-C3-C4-N5 60°; C3-C4-N5-C6 79°; C4-N5-C6-O7 8°; N5-C6-C8-C9 30°", "delta_e_kcal_per_mol": 1.06}
{"conformer": "4", "shape": "C1-C2-C3-C4 113°; C2-C3-C4-N5 57°; C3-C4-N5-C6 77°; C4-N5-C6-O7 10°; N5-C6-C8-C9 56°", "delta_e_kcal_per_mol": 1.09}

**C=C[C@@]1(C(=O)O)C[C@@H]2CN[C@H](NCC3CCSCC3)CCC[C@@H]2N1**

{"conformer": "1", "shape": "C1-C2-C3-C4 142°; C2-C3-C4-O5 46°; C3-C4-O6-H28 5°; N10-C11-N12-C13 51°; C11-N12-C13-C14 69°; C13 on C14 axial; hydrogen bond O6-H···N24 1.87 Å", "delta_e_kcal_per_mol": 0.00}
{"conformer": "2", "shape": "C1-C2-C3-C4 115°; C2-C3-C4-O5 -143°; C3-C4-O6-H28 176°; N10-C11-N12-C13 168°; C11-N12-C13-C14 -174°; C13 on C14 equatorial", "delta_e_kcal_per_mol": 0.87}
{"conformer": "3", "shape": "C1-C2-C3-C4 126°; C2-C3-C4-O5 116°; C3-C4-O6-H28 -178°; N10-C11-N12-C13 61°; C11-N12-C13-C14 172°; C13 on C14 equatorial", "delta_e_kcal_per_mol": 1.34}
{"conformer": "4", "shape": "C1-C2-C3-C4 6°; C2-C3-C4-O5 75°; C3-C4-O6-H28 -6°; N10-C11-N12-C13 65°; C11-N12-C13-C14 176°; hydrogen bond O6-H···N24 1.88 Å", "delta_e_kcal_per_mol": 2.46}
{"conformer": "5", "shape": "C1-C2-C3-C4 112°; C2-C3-C4-O5 -107°; C3-C4-O6-H28 -177°; N10-C11-N12-C13 170°; C11-N12-C13-C14 -172°; C13 on C14 equatorial", "delta_e_kcal_per_mol": 2.49}

**C=C[C@@]1(C(=O)O)C[C@H]2CN[C@@H](NCC3CCSCC3)CCC[C@@H]2N1**

{"conformer": "1", "shape": "C1-C2-C3-C4 140°; C2-C3-C4-O5 53°; C3-C4-O6-H28 1°; N10-C11-N12-C13 -64°; C11-N12-C13-C14 -180°; C13 on C14 equatorial; hydrogen bond O6-H···N24 1.83 Å", "delta_e_kcal_per_mol": 0.00}
{"conformer": "2", "shape": "C1-C2-C3-C4 1°; C2-C3-C4-O5 66°; C3-C4-O6-H28 -3°; N10-C11-N12-C13 -161°; C11-N12-C13-C14 177°; C13 on C14 equatorial; hydrogen bond O6-H···N24 1.83 Å", "delta_e_kcal_per_mol": 0.27}
{"conformer": "3", "shape": "C1-C2-C3-C4 140°; C2-C3-C4-O5 51°; C3-C4-O6-H28 1°; N10-C11-N12-C13 -48°; C11-N12-C13-C14 -66°; C13 on C14 axial; hydrogen bond O6-H···N24 1.84 Å", "delta_e_kcal_per_mol": 0.61}
{"conformer": "4", "shape": "C1-C2-C3-C4 140°; C2-C3-C4-O5 50°; C3-C4-O6-H28 2°; N10-C11-N12-C13 -166°; C11-N12-C13-C14 -109°; C13 on C14 equatorial; hydrogen bond O6-H···N24 1.85 Å", "delta_e_kcal_per_mol": 1.46}
{"conformer": "5", "shape": "C1-C2-C3-C4 141°; C2-C3-C4-O5 54°; C3-C4-O6-H28 1°; N10-C11-N12-C13 75°; C11-N12-C13-C14 -163°; C13 on C14 equatorial; hydrogen bond O6-H···N24 1.83 Å", "delta_e_kcal_per_mol": 1.53}

**CC(=O)OCC[C@@H](Br)CC(=O)O**

{"conformer": "1", "shape": "C1-C2-O4-C5 -179°; C2-O4-C5-C6 80°; O4-C5-C6-C7 56°; C5-C6-C7-Br8 64°; C6-C7-C9-C10 169°", "delta_e_kcal_per_mol": 0.00}
{"conformer": "2", "shape": "C1-C2-O4-C5 -179°; C2-O4-C5-C6 -179°; O4-C5-C6-C7 -75°; C5-C6-C7-Br8 -70°; C6-C7-C9-C10 61°", "delta_e_kcal_per_mol": 0.07}
{"conformer": "3", "shape": "C1-C2-O4-C5 -179°; C2-O4-C5-C6 -176°; O4-C5-C6-C7 74°; C5-C6-C7-Br8 175°; C6-C7-C9-C10 80°", "delta_e_kcal_per_mol": 0.89}
{"conformer": "4", "shape": "C1-C2-O4-C5 -179°; C2-O4-C5-C6 -179°; O4-C5-C6-C7 178°; C5-C6-C7-Br8 67°; C6-C7-C9-C10 71°", "delta_e_kcal_per_mol": 0.94}
{"conformer": "5", "shape": "C1-C2-O4-C5 -179°; C2-O4-C5-C6 -178°; O4-C5-C6-C7 176°; C5-C6-C7-Br8 64°; C6-C7-C9-C10 170°", "delta_e_kcal_per_mol": 1.41}